**Computed geometry and vibrations (isolated molecules, Å, at the energy minimum)**

O=C/C=C\Oc1ccccc1, C9H8O2:

19
O=C/C=C\Oc1ccccc1
H -1.0486 1.5400 -1.6902
C -0.2858 0.3418 1.8093
O 1.1138 2.8336 3.9485
C -0.1302 0.0259 -0.4987
C 0.3859 -1.2612 -0.4339
O -0.0964 0.8836 0.5822
C 0.3431 -2.0615 -1.5723
H -0.1510 0.5305 3.8829
H 1.0726 2.6564 1.9432
H -1.1092 0.1104 -3.7245
H -0.7995 -0.6119 1.8221
H -0.2210 -2.1993 -3.6371
H 0.7443 -3.0638 -1.5300
C 0.0896 0.9742 2.9287
C -0.1945 -1.5748 -2.7564
C -0.6920 -0.2755 -2.8057
C -0.6635 0.5311 -1.6768
H 0.8338 -1.6267 0.4790
C 0.8087 2.2473 2.9297

Frequencies (harmonic, cm-1): 34, 56, 119, 143, 175, 282, 372, 400, 421, 466, 517, 558, 622, 702, 716, 770, 800, 840, 858, 917, 971, 984, 1004, 1016, 1022, 1033, 1048, 1099, 1167, 1174, 1188, 1244, 1283, 1324, 1353, 1387, 1452, 1492, 1530, 1642, 1645, 1686, 1737, 2983, 3170, 3189, 3196, 3205, 3212, 3218, 3220
Zero-point energy: 92.4 kcal/mol
Entropy at 298.15 K (vibrations below 60 cm^-1 counted as 60): 408.7 J/(mol K)
Rotational constants (GHz): 4.027, 0.471, 0.438

O=C/C=C\P(=O)(O)O, C3H5O4P:

13
O=C/C=C\P(=O)(O)O
C -0.6791 -1.1698 -0.7968
O 1.5500 1.1429 0.0759
H -1.8103 0.5754 -0.7665
H -0.6925 3.0120 1.1537
O 1.5513 -1.5498 -0.0138
C 0.4923 -1.9850 -0.4236
P 0.1055 1.1104 0.6807
H 1.8841 0.2266 0.0338
H 0.3699 -3.0699 -0.5483
C -0.8937 0.1038 -0.4325
O -0.0615 0.7118 2.0734
H -1.4257 -1.6866 -1.3871
O -0.3900 2.5781 0.3511

Frequencies (harmonic, cm-1): 44, 118, 181, 204, 226, 265, 350, 383, 427, 441, 492, 671, 692, 703, 847, 902, 946, 978, 1006, 1034, 1047, 1162, 1204, 1322, 1398, 1440, 1635, 1739, 2999, 3162, 3180, 3568, 3850
Zero-point energy: 55.2 kcal/mol
Entropy at 298.15 K (vibrations below 60 cm^-1 counted as 60): 381.4 J/(mol K)
Rotational constants (GHz): 3.226, 1.349, 1.211